## Computed conformers (gas phase, atoms numbered as in the SMILES, hydrogens last, ±0.4 kJ/mol)

### CC/C=C/COC(C)=O

conformer: shape, energy above the lowest (kJ/mol)
1: C1-C2-C3-C4 -121°; C3-C4-C5-O6 -115°; C4-C5-O6-C7 -79°; C5-O6-C7-C8 178°, 0.00
2: C1-C2-C3-C4 -2°; C3-C4-C5-O6 -116°; C4-C5-O6-C7 -79°; C5-O6-C7-C8 179°, 0.10
3: C1-C2-C3-C4 -118°; C3-C4-C5-O6 -122°; C4-C5-O6-C7 -178°; C5-O6-C7-C8 180°, 0.83
4: C1-C2-C3-C4 118°; C3-C4-C5-O6 -122°; C4-C5-O6-C7 -178°; C5-O6-C7-C8 179°, 0.96
5: C1-C2-C3-C4 -1°; C3-C4-C5-O6 -122°; C4-C5-O6-C7 -180°; C5-O6-C7-C8 -180°, 1.08

### CC(=O)O/N=C\c1ccncc1

1: C1-C2-O4-N5 2°; C2-O4-N5-C6 -177°; N5-C6-C7-C8 -1°, 0.00
2: C1-C2-O4-N5 179°; C2-O4-N5-C6 178°; N5-C6-C7-C8 -176°, 4.23

### CP(C)[C@]1(CN)SCCC[C@H]1COc1ccn(CN)c1

1: C1-P2-C4-C5 26°; P2-C4-C5-N6 67°; C4-C5-N6-H29 59°; C10-C11-C12-O13 -149°; C11-C12-O13-C14 -154°; P2 on C4 axial; C5 on C4 equatorial; C12 on C11 axial, 0.00
2: C1-P2-C4-C5 -172°; P2-C4-C5-N6 -62°; C4-C5-N6-H29 175°; C10-C11-C12-O13 -60°; C11-C12-O13-C14 -177°, 0.06
3: C1-P2-C4-C5 26°; P2-C4-C5-N6 68°; C4-C5-N6-H29 -174°; C10-C11-C12-O13 -64°; C11-C12-O13-C14 -72°; P2 on C4 axial; C5 on C4 equatorial; C12 on C11 axial, 1.00
4: C1-P2-C4-C5 -168°; P2-C4-C5-N6 -58°; C4-C5-N6-H29 72°; C10-C11-C12-O13 51°; C11-C12-O13-C14 -177°; P2 on C4 equatorial; C5 on C4 axial; C12 on C11 equatorial, 2.47
5: C1-P2-C4-C5 167°; P2-C4-C5-N6 49°; C4-C5-N6-H29 -54°; C10-C11-C12-O13 48°; C11-C12-O13-C14 -123°; P2 on C4 equatorial; C5 on C4 axial; C12 on C11 equatorial, 11.51